A distorted molecule: calculated positions (Å) and forces (kcal/mol/Å, ±0.2); atoms in the order of the SMILES, hydrogens last

COC(=O)[C@@H]1C(=O)N[C@@H]1[S@](C)=O

Energy above the relaxed shape: 5.7 kcal/mol

{"atoms": ["C", "O", "C", "O", "C", "C", "O", "N", "C", "S", "C", "O", "H", "H", "H", "H", "H", "H", "H", "H", "H"],
 "positions": [[1.529, 0.38, -3.152], [1.052, -0.572, -2.119], [0.654, 0.018, -0.985], [0.691, 1.161, -0.754], [0.152, -1.063, -0.074], [-1.127, -1.821, -0.428], [-1.571, -2.394, -1.399], [-1.671, -1.548, 0.832], [-0.571, -0.686, 1.24], [-1.278, 1.01, 1.452], [0.138, 1.705, 2.303], [-2.297, 0.77, 2.488], [1.769, -0.22, -4.037], [2.391, 0.935, -2.773], [0.736, 1.1, -3.343], [0.979, -1.81, 0.101], [-2.591, -1.622, 1.181], [-0.131, -0.956, 2.184], [-0.187, 2.714, 2.595], [0.349, 1.142, 3.174], [0.994, 1.752, 1.601]],
 "forces": [[-7.4, -9.8, 15.4], [13.4, 20.5, -23.5], [-4.4, -81.7, -22.3], [3.7, 75.0, 15.2], [26.9, -18.3, 21.8], [-41.5, -9.7, -12.8], [16.4, 13.6, 25.7], [40.4, -5.5, -32.2], [-16.7, 9.1, -8.4], [15.8, -6.0, -7.6], [2.5, 26.2, -28.5], [-12.9, -2.0, 10.1], [-2.9, 4.7, 11.3], [-1.2, -6.8, -2.0], [0.1, -3.4, -3.4], [-17.5, 18.6, -4.5], [-21.0, -0.9, 9.5], [8.1, -2.5, 8.7], [6.0, -6.4, -2.7], [4.2, -15.8, 19.3], [-12.1, 0.8, 11.1]]}